Reaction enthalpies from bond strengths, calculated (isolated molecules, 298.15 K, bond dissociation enthalpies in kcal/mol, ±0.6 kcal/mol)

CC(=O)Oc1ccc(-c2ccc(C)cc2)[nH]1 + hydrogen ([H][H]) -> Cc1ccc(-c2ccc(OC=O)[nH]2)cc1 + methane (C); broken C-C in CC(=O)Oc1ccc(-c2ccc(C)cc2)[nH]1 95.8, H-H in hydrogen ([H][H]) 104.1; formed C-H in Cc1ccc(-c2ccc(OC=O)[nH]2)cc1 100.1, C-H in methane (C) 104.7; ΔH 199.9 - 204.8 = -4.9 kcal/mol